# Enthalpies of isomers (calculated, gas phase, 298.15 K)

## C10H11NO2 (±1 kJ/mol)

isomer: ΔH relative to the lowest isomer listed (kJ/mol)
Nc1ccc([C@@H]2O[C@@H]2[C@@H]2CO2)cc1: 5.6
Nc1ccc([C@@H]2O[C@@H]2[C@H]2CO2)cc1: 5.1
Nc1ccc([C@@H]2O[C@H]2[C@@H]2CO2)cc1: 2.4
Nc1ccc([C@@H]2O[C@H]2[C@H]2CO2)cc1: 0.0

## C10H13NOS (±2 kJ/mol)

CC(C)c1cccc(S)c1/C=N\O: 102.2
Nc1ccc(CC(=S)CCO)cc1: 0.0

## C8H16N2O2S (±1 kJ/mol)

CS[C@@H]1CC[C@](N(C)C)([N+](=O)[O-])C1: 1.0
CS[C@@H]1CC[C@@](N(C)C)([N+](=O)[O-])C1: 0.0

## C7H5F3O3 (±1 kJ/mol)

FC(F)(F)O[C@@H]1O[C@@H]1c1ccco1: 5.9
FC(F)(F)O[C@@H]1O[C@H]1c1ccco1: 0.0

## C11H18N2O3S (±1.1 kJ/mol)

NS(=O)(=O)[C@@H]1CCCN[C@H]1CCc1ccco1: 1.8
NS(=O)(=O)[C@@H]1CCCN[C@@H]1CCc1ccco1: 0.0

## C5H10O3S (±1.7 kJ/mol)

CO/C=C/OC[S@@](C)=O: 114.9
C[S@@](=O)/C=C\OCCO: 52.6
C/C=C\OCS(C)(=O)=O: 0.0

## C9H9NO4 (±3 kJ/mol)

COC(=O)c1ccc(OC(C)=O)cn1: 4.1
COC(=O)c1cc(OC(C)=O)ccn1: 0.0

## C10H17N3OS (±1 kJ/mol)

CN(C)c1cc(C(C)(C)C/C=N\O)sn1: 1.5
CN(C)c1cc(C(C)(C)C/C=N/O)sn1: 0.0